**Isomers (calculated, gas phase, 298.15 K)**

C13H11ClO2 (±0.3 kcal/mol):

isomer: ΔH relative to the lowest isomer listed (kcal/mol)
C#CC[C@H](O)/C=C/C(=O)c1ccc(Cl)cc1: 0.0
C#CC[C@H](O)/C=C\C(=O)c1ccc(Cl)cc1: 0.4

C10H10ClNO2S (±0.7 kcal/mol):

Cc1cc(Cl)c(O)c2c1S[C@H](C(N)=O)C2: 0.0
NC(=O)CC(=O)SCc1ccc(Cl)cc1: 5.9
C=C(C)[C@]1(Cl)CSc2c1c[nH]c2C(=O)O: 23.3
O=C(O[C@H]1CNS[C@@H]1Cl)c1ccccc1: 28.9
C[S@](=O)[C@@H]1C(=O)N[C@H]1c1ccc(Cl)cc1: 46.9
C[S@](=O)[C@@H]1NC(=O)[C@H]1c1ccc(Cl)cc1: 48.4
CS(=O)(=O)/C=C/C=N/c1ccc(Cl)cc1: 56.7

C8H14N2O3 (±0.2 kcal/mol):

CC(=O)N[C@H]1C[C@@H](N(C)C)C(=O)O1: 0.0
CC(=O)N[C@H]1C[C@H](N(C)C)C(=O)O1: 1.4